Calculated vibrations (gas phase, harmonic)

**CC(=O)Nc1cc(C)cc(S(=O)(=O)Nc2noc(Cl)n2)n1, C10H10ClN5O4S**

Harmonic vibrations (cm^-1): 10, 19, 34, 42, 43, 52, 74, 90, 107, 118, 163, 183, 213, 216, 241, 243, 277, 297, 312, 351, 375, 385, 407, 473, 483, 517, 526, 551, 562, 569, 593, 614, 640, 664, 675, 725, 754, 755, 797, 867, 888, 896, 934, 935, 972, 996, 1007, 1021, 1021, 1054, 1060, 1068, 1069, 1152, 1204, 1228, 1250, 1256, 1303, 1306, 1342, 1405, 1418, 1431, 1452, 1457, 1479, 1480, 1493, 1497, 1500, 1557, 1567, 1609, 1624, 1656, 1771, 3048, 3055, 3117, 3130, 3144, 3173, 3222, 3247, 3604, 3620
Zero-point energy: 135.4 kcal/mol
Entropy at 298.15 K (vibrations below 60 cm^-1 counted as 60): 624.4 J/(mol K)
Rotational constants (GHz): 0.287, 0.180, 0.142

**C#CCC[C@@H](C(=O)O)P(C)C, C8H13O2P**

Harmonic vibrations (cm^-1): 9, 36, 67, 91, 150, 152, 171, 198, 209, 241, 254, 284, 304, 337, 350, 473, 548, 578, 633, 643, 652, 676, 698, 731, 784, 814, 843, 878, 891, 902, 939, 973, 1021, 1066, 1104, 1155, 1182, 1221, 1265, 1313, 1324, 1338, 1364, 1382, 1416, 1463, 1466, 1475, 1479, 1483, 1490, 1788, 2174, 3034, 3037, 3052, 3056, 3074, 3094, 3112, 3122, 3124, 3132, 3132, 3464, 3764
Zero-point energy: 122.5 kcal/mol
Entropy at 298.15 K (vibrations below 60 cm^-1 counted as 60): 483.0 J/(mol K)
Rotational constants (GHz): 1.335, 0.622, 0.591

**Clc1cccc(Cl)c1, C6H4Cl2**

Harmonic vibrations (cm^-1): 167, 197, 204, 368, 405, 433, 441, 542, 675, 687, 791, 804, 890, 913, 993, 1015, 1097, 1105, 1151, 1181, 1281, 1326, 1444, 1500, 1622, 1624, 3199, 3217, 3223, 3226
Zero-point energy: 51.1 kcal/mol
Entropy at 298.15 K (vibrations below 60 cm^-1 counted as 60): 343.1 J/(mol K)
Rotational constants (GHz): 2.851, 0.867, 0.665

**C=CCC(=O)OC(=O)Cc1ccc([N+](=O)[O-])cc1, C12H11NO5**

Harmonic vibrations (cm^-1): 29, 35, 40, 51, 66, 69, 90, 95, 133, 184, 211, 249, 299, 314, 351, 376, 415, 423, 438, 490, 521, 531, 583, 626, 638, 641, 683, 719, 744, 763, 801, 836, 852, 871, 884, 926, 938, 950, 968, 983, 989, 997, 1018, 1037, 1113, 1122, 1132, 1138, 1200, 1214, 1228, 1235, 1276, 1314, 1322, 1326, 1342, 1354, 1386, 1448, 1455, 1466, 1474, 1537, 1585, 1652, 1656, 1693, 1816, 1849, 3055, 3082, 3137, 3138, 3144, 3175, 3178, 3199, 3235, 3235, 3237
Zero-point energy: 135.8 kcal/mol
Entropy at 298.15 K (vibrations below 60 cm^-1 counted as 60): 554.9 J/(mol K)
Rotational constants (GHz): 0.749, 0.291, 0.254

**CC(=O)NC1=CCC[C@@H]1C(C)C, C10H17NO**

Harmonic vibrations (cm^-1): 40, 50, 61, 86, 123, 156, 198, 227, 245, 260, 269, 287, 350, 384, 405, 488, 511, 574, 582, 634, 707, 762, 775, 839, 870, 908, 929, 932, 945, 970, 984, 1000, 1017, 1048, 1057, 1064, 1126, 1155, 1185, 1196, 1224, 1254, 1266, 1290, 1305, 1321, 1338, 1359, 1374, 1385, 1404, 1408, 1424, 1478, 1489, 1494, 1497, 1500, 1508, 1516, 1519, 1560, 1704, 1763, 2992, 3002, 3024, 3030, 3033, 3052, 3062, 3074, 3103, 3104, 3108, 3112, 3116, 3126, 3166, 3256, 3643
Zero-point energy: 161.2 kcal/mol
Entropy at 298.15 K (vibrations below 60 cm^-1 counted as 60): 478.0 J/(mol K)
Rotational constants (GHz): 1.446, 0.602, 0.492

**CC(C)(B(O)O)[C@@H]1CCC[C@@H](C(=O)NCc2nnns2)CN1, C12H22BN5O3S**

Harmonic vibrations (cm^-1): 17, 19, 32, 42, 55, 81, 86, 106, 114, 150, 170, 190, 200, 218, 224, 235, 251, 264, 284, 299, 328, 331, 355, 370, 387, 412, 426, 438, 468, 473, 513, 520, 553, 568, 599, 629, 671, 674, 686, 710, 726, 745, 754, 773, 810, 854, 888, 910, 911, 926, 936, 940, 954, 967, 1002, 1009, 1021, 1028, 1031, 1052, 1079, 1100, 1113, 1120, 1141, 1150, 1172, 1195, 1204, 1217, 1221, 1241, 1257, 1269, 1280, 1295, 1297, 1308, 1322, 1333, 1352, 1364, 1377, 1389, 1392, 1397, 1400, 1409, 1424, 1430, 1444, 1470, 1476, 1485, 1491, 1496, 1497, 1503, 1507, 1515, 1518, 1541, 1545, 1723, 2909, 2949, 3008, 3021, 3021, 3032, 3040, 3070, 3073, 3078, 3083, 3089, 3095, 3103, 3106, 3115, 3131, 3153, 3526, 3537, 3645, 3846
Zero-point energy: 229.4 kcal/mol
Entropy at 298.15 K (vibrations below 60 cm^-1 counted as 60): 647.1 J/(mol K)
Rotational constants (GHz): 0.742, 0.097, 0.096